Vibrations, computed (gas phase, harmonic):

NC[C@H](O[C@@H]1CC[C@@H]2CC[C@](S)(C(=O)O)NCC[C@@H]2C1)B(O)O, C14H27BN2O5S

Vibrational wavenumbers, cm⁻¹: 18, 32, 46, 56, 62, 72, 87, 108, 115, 128, 141, 163, 176, 198, 203, 219, 233, 247, 256, 274, 293, 298, 307, 314, 346, 374, 391, 396, 428, 458, 465, 488, 502, 518, 528, 551, 557, 570, 576, 590, 648, 680, 690, 718, 722, 751, 764, 811, 824, 830, 854, 856, 864, 888, 899, 922, 923, 946, 976, 980, 1000, 1017, 1022, 1036, 1042, 1050, 1063, 1072, 1088, 1095, 1102, 1115, 1120, 1136, 1144, 1156, 1165, 1173, 1202, 1208, 1229, 1240, 1256, 1264, 1291, 1299, 1305, 1327, 1330, 1339, 1348, 1358, 1366, 1372, 1377, 1378, 1386, 1393, 1396, 1403, 1406, 1410, 1424, 1427, 1430, 1458, 1471, 1482, 1482, 1484, 1490, 1503, 1505, 1506, 1528, 1659, 1807, 2699, 2961, 2970, 3004, 3005, 3019, 3023, 3026, 3032, 3034, 3044, 3045, 3050, 3065, 3075, 3076, 3078, 3085, 3099, 3105, 3108, 3498, 3569, 3584, 3757, 3776, 3852
Zero-point energy: 1125 kJ/mol
Entropy at 298.15 K (vibrations below 60 cm^-1 counted as 60): 679.1 J/(mol K)
Rotational constants (GHz): 0.519, 0.105, 0.104

NC[C@H](Oc1ccccc1)[C@@]1(N)CNSC1, C11H17N3OS

Vibrational wavenumbers, cm⁻¹: 31, 46, 50, 91, 123, 130, 147, 221, 233, 246, 278, 300, 323, 328, 365, 392, 422, 424, 469, 478, 527, 570, 599, 622, 692, 708, 724, 752, 768, 806, 828, 846, 875, 883, 900, 911, 923, 931, 985, 1001, 1014, 1018, 1027, 1042, 1051, 1062, 1075, 1098, 1103, 1118, 1159, 1171, 1190, 1196, 1206, 1247, 1264, 1288, 1314, 1326, 1334, 1344, 1354, 1362, 1394, 1436, 1442, 1477, 1488, 1489, 1507, 1530, 1636, 1646, 1655, 1658, 2997, 3051, 3056, 3068, 3088, 3111, 3116, 3183, 3189, 3198, 3203, 3212, 3485, 3492, 3504, 3583, 3590
Zero-point energy: 734 kJ/mol
Entropy at 298.15 K (vibrations below 60 cm^-1 counted as 60): 517.4 J/(mol K)
Rotational constants (GHz): 0.735, 0.310, 0.256

NC[C@H](c1ccncn1)c1cccc2cccc(C(F)(F)F)c12, C17H14F3N3

Vibrational wavenumbers, cm⁻¹: 9, 32, 41, 67, 103, 111, 119, 159, 169, 181, 197, 222, 232, 263, 279, 317, 340, 360, 366, 374, 454, 462, 477, 498, 512, 527, 539, 564, 598, 622, 647, 671, 680, 687, 736, 777, 785, 788, 800, 813, 828, 847, 864, 872, 936, 943, 951, 973, 984, 994, 1001, 1009, 1021, 1026, 1062, 1096, 1099, 1124, 1133, 1157, 1165, 1171, 1180, 1189, 1199, 1217, 1226, 1232, 1257, 1273, 1287, 1322, 1332, 1348, 1368, 1378, 1392, 1419, 1421, 1426, 1470, 1496, 1500, 1509, 1557, 1597, 1627, 1632, 1648, 1655, 1664, 3022, 3093, 3178, 3178, 3182, 3185, 3186, 3206, 3207, 3209, 3239, 3264, 3511, 3598
Zero-point energy: 747 kJ/mol
Entropy at 298.15 K (vibrations below 60 cm^-1 counted as 60): 580.6 J/(mol K)
Rotational constants (GHz): 0.395, 0.210, 0.172

NC[C@]1(C#CS(N)(=O)=O)CC[C@H]2[C@H](B(O)O)CSC[C@@]2(C(N)=O)C1, C13H22BN3O5S2

Vibrational wavenumbers, cm⁻¹: 15, 24, 30, 51, 66, 79, 105, 117, 125, 139, 140, 141, 153, 186, 193, 211, 234, 254, 258, 272, 278, 299, 311, 314, 320, 349, 353, 372, 376, 403, 414, 453, 459, 467, 469, 480, 494, 506, 538, 545, 549, 558, 572, 581, 610, 637, 648, 673, 708, 730, 759, 781, 794, 813, 858, 864, 871, 885, 894, 946, 961, 962, 969, 995, 1010, 1026, 1034, 1046, 1077, 1079, 1087, 1099, 1108, 1128, 1132, 1154, 1164, 1192, 1202, 1215, 1216, 1250, 1254, 1260, 1287, 1297, 1324, 1327, 1344, 1350, 1368, 1374, 1383, 1388, 1393, 1404, 1414, 1421, 1443, 1469, 1476, 1478, 1491, 1504, 1511, 1589, 1631, 1660, 1743, 2248, 2976, 2992, 3022, 3024, 3025, 3032, 3039, 3056, 3075, 3077, 3084, 3104, 3110, 3123, 3506, 3537, 3596, 3609, 3660, 3745, 3876, 3886
Zero-point energy: 974 kJ/mol
Entropy at 298.15 K (vibrations below 60 cm^-1 counted as 60): 695.4 J/(mol K)
Rotational constants (GHz): 0.334, 0.141, 0.123